## Calculated bonds broken and formed (gas phase, 298.15 K, bond dissociation enthalpies in kJ/mol, from a machine-learned potential, ±2 kJ/mol)

CSCSC[N+](=O)[O-] + N → NCSC[N+](=O)[O-] + CS: ΔH 32.0 kJ/mol
  broken: C-S in CSCSC[N+](=O)[O-] 289.1, N-H in N 448.6
  formed: C-N in NCSC[N+](=O)[O-] 345.4, S-H in CS 360.3

CSc1cscc1C#N + N → CSN + N#Cc1ccsc1: ΔH 54.8 kJ/mol
  broken: S-C in CSc1cscc1C#N 377.8, N-H in N 448.6
  formed: S-N in CSN 280.9, C-H in N#Cc1ccsc1 490.7

CC(C)(CN)S(C)(=O)=O + O → NCO + CC(C)S(C)(=O)=O: ΔH 38.9 kJ/mol
  broken: C-C in CC(C)(CN)S(C)(=O)=O 335.0, O-H in O 496.4
  formed: C-O in NCO 386.6, C-H in CC(C)S(C)(=O)=O 405.9